Conformers, computed (isolated molecules, atoms numbered as in the SMILES, hydrogens last, ±0.4 kJ/mol)

CCc1cccc2ccc(N(C)C)cc12

conformer,shape,relative energy (kJ/mol)
1,C1-C2-C3-C4 -101°; C9-C10-N11-C12 -53°,0.0
2,C1-C2-C3-C4 -100°; C9-C10-N11-C12 -176°,0.1
3,C1-C2-C3-C4 0°; C9-C10-N11-C12 -177°,2.0
4,C1-C2-C3-C4 -2°; C9-C10-N11-C12 -27°,2.8

CCc1cccc2ccc(NC(C)=O)cc12

conformer,shape,relative energy (kJ/mol)
1,C1-C2-C3-C4 -101°; C9-C10-N11-C12 176°; C10-N11-C12-C13 -177°,0.0
2,C1-C2-C3-C4 -101°; C9-C10-N11-C12 178°; C10-N11-C12-C13 180°,0.6
3,C1-C2-C3-C4 0°; C9-C10-N11-C12 -177°; C10-N11-C12-C13 176°,2.3
4,C1-C2-C3-C4 -100°; C9-C10-N11-C12 2°; C10-N11-C12-C13 177°,4.4
5,C1-C2-C3-C4 0°; C9-C10-N11-C12 2°; C10-N11-C12-C13 178°,6.1